Conformers (computed, gas phase, atoms numbered as in the SMILES, hydrogens last, ±0.4 kJ/mol):

CN(C)[C@@H]1CCC[C@H]1NC(=O)c1cnno1:

conformer: shape | energy above the lowest (kJ/mol)
- 1: C1-N2-C4-C5 55°; C7-C8-N9-C10 -67°; C8-N9-C10-O11 8°; N9-C10-C12-C13 -179° | 0.0
- 2: C1-N2-C4-C5 -56°; C7-C8-N9-C10 -120°; C8-N9-C10-O11 0°; N9-C10-C12-C13 178° | 0.1
- 3: C1-N2-C4-C5 -177°; C7-C8-N9-C10 -76°; C8-N9-C10-O11 1°; N9-C10-C12-C13 -179° | 0.1
- 4: C1-N2-C4-C5 55°; C7-C8-N9-C10 -142°; C8-N9-C10-O11 10°; N9-C10-C12-C13 -179° | 2.9
- 5: C1-N2-C4-C5 -81°; C7-C8-N9-C10 56°; C8-N9-C10-O11 -4°; N9-C10-C12-C13 180° | 5.7

CN(C)[C@@H]1CCC[C@@H]1OC(=O)c1ccco1:

- 1: C1-N2-C4-C5 -49°; C7-C8-O9-C10 149°; C8-O9-C10-O11 -7°; O9-C10-C12-C13 177° | 0.0
- 2: C1-N2-C4-C5 -50°; C7-C8-O9-C10 150°; C8-O9-C10-O11 -10°; O9-C10-C12-C13 -3° | 0.7
- 3: C1-N2-C4-C5 -62°; C7-C8-O9-C10 84°; C8-O9-C10-O11 -1°; O9-C10-C12-C13 -5° | 3.0
- 4: C1-N2-C4-C5 -61°; C7-C8-O9-C10 88°; C8-O9-C10-O11 2°; O9-C10-C12-C13 -179° | 4.4
- 5: C1-N2-C4-C5 -74°; C7-C8-O9-C10 171°; C8-O9-C10-O11 -9°; O9-C10-C12-C13 177° | 9.0

CN(C)[C@@H]1CCC[C@H]1OC(=O)c1ccco1:

- 1: C1-N2-C4-C5 -56°; C7-C8-O9-C10 -79°; C8-O9-C10-O11 1°; O9-C10-C12-C13 2° | 0.0
- 2: C1-N2-C4-C5 -46°; C7-C8-O9-C10 -162°; C8-O9-C10-O11 1°; O9-C10-C12-C13 -180° | 2.1
- 3: C1-N2-C4-C5 -46°; C7-C8-O9-C10 -163°; C8-O9-C10-O11 2°; O9-C10-C12-C13 0° | 2.9
- 4: C1-N2-C4-C5 -170°; C7-C8-O9-C10 -82°; C8-O9-C10-O11 -1°; O9-C10-C12-C13 179° | 5.4
- 5: C1-N2-C4-C5 -75°; C7-C8-O9-C10 -145°; C8-O9-C10-O11 7°; O9-C10-C12-C13 -180° | 8.5

CN(C)[C@@H]1CCC[C@@]2(CC(=O)O)SC[C@@H]12:

- 1: C1-N2-C4-C5 -78°; C7-C8-C9-C10 -67°; C8-C9-C10-O11 -9°; C9-C10-O12-H31 179° | 0.0
- 2: C1-N2-C4-C5 48°; C7-C8-C9-C10 64°; C8-C9-C10-O11 -4°; C9-C10-O12-H31 180° | 5.0
- 3: C1-N2-C4-C5 49°; C7-C8-C9-C10 -54°; C8-C9-C10-O11 115°; C9-C10-O12-H31 -180° | 5.6
- 4: C1-N2-C4-C5 47°; C7-C8-C9-C10 -75°; C8-C9-C10-O11 60°; C9-C10-O12-H31 -180° | 6.0
- 5: C1-N2-C4-C5 -55°; C7-C8-C9-C10 -66°; C8-C9-C10-O11 -7°; C9-C10-O12-H31 179° | 8.6

CN(C)[C@@H]1CCC[C@]2(CC(=O)O)SC[C@@H]12:

- 1: C1-N2-C4-C5 -53°; C7-C8-C9-C10 -73°; C8-C9-C10-O11 16°; C9-C10-O12-H31 -179°; N2 on C4 equatorial; C9 on C8 axial; S13 on C8 equatorial; C14 on C15 equatorial | 0.0
- 2: C1-N2-C4-C5 -161°; C7-C8-C9-C10 -74°; C8-C9-C10-O11 16°; C9-C10-O12-H31 -178°; N2 on C4 equatorial; C9 on C8 axial; S13 on C8 equatorial; C14 on C15 equatorial | 1.0
- 3: C1-N2-C4-C5 -52°; C7-C8-C9-C10 -61°; C8-C9-C10-O11 114°; C9-C10-O12-H31 4°; N2 on C4 equatorial; C9 on C8 axial; S13 on C8 equatorial; C14 on C15 equatorial | 4.7
- 4: C1-N2-C4-C5 -51°; C7-C8-C9-C10 178°; C8-C9-C10-O11 -67°; C9-C10-O12-H31 179°; N2 on C4 equatorial; C9 on C8 axial; S13 on C8 equatorial; C14 on C15 equatorial | 10.1
- 5: C1-N2-C4-C5 59°; C7-C8-C9-C10 -66°; C8-C9-C10-O11 -89°; C9-C10-O12-H31 -179°; N2 on C4 equatorial; C9 on C8 axial; S13 on C8 equatorial; C14 on C15 equatorial | 10.1

CN(C)[C@@H]1CCC[C@]2(CC(=O)O)SC[C@H]12:

- 1: C1-N2-C4-C5 -53°; C7-C8-C9-C10 -177°; C8-C9-C10-O11 -73°; C9-C10-O12-H31 -178°; N2 on C4 equatorial; C9 on C8 axial; S13 on C8 axial; C14 on C15 axial | 0.0
- 2: C1-N2-C4-C5 -174°; C7-C8-C9-C10 -70°; C8-C9-C10-O11 -1°; C9-C10-O12-H31 179°; N2 on C4 equatorial; C9 on C8 axial; S13 on C8 axial; C14 on C15 axial | 0.0
- 3: C1-N2-C4-C5 -174°; C7-C8-C9-C10 56°; C8-C9-C10-O11 -99°; C9-C10-O12-H31 -179° | 2.4
- 4: C1-N2-C4-C5 -58°; C7-C8-C9-C10 65°; C8-C9-C10-O11 14°; C9-C10-O12-H31 -177° | 3.3
- 5: C1-N2-C4-C5 -54°; C7-C8-C9-C10 -171°; C8-C9-C10-O11 104°; C9-C10-O12-H31 180°; N2 on C4 equatorial; C9 on C8 axial; S13 on C8 axial; C14 on C15 axial | 5.7